Distorted molecules: computed positions (Å), displacements from the relaxed shape (Å), forces (eV/Å, ±0.009) and work on the way back, half of force times distance (eV); atoms in the order of the SMILES, hydrogens last

**Nc1ccc([C@@](N)(O)CC(=O)O)cc1**

atom x y z dx dy dz Fx Fy Fz work
N1 3.744 -0.078 -2.450 -0.011 0.050 0.009 1.138 -1.387 -1.194 0.046
C2 2.511 -0.197 -1.816 -0.026 0.005 -0.037 0.421 -0.546 1.252 0.030
C3 2.303 -1.221 -0.853 0.003 -0.002 0.000 0.343 0.258 -0.955 0.000
C4 1.128 -1.268 -0.152 0.017 -0.006 -0.015 -0.927 -0.276 0.890 0.014
C5 0.135 -0.285 -0.317 0.006 0.009 0.011 0.388 -1.045 0.346 0.002
C6 -1.131 -0.301 0.473 0.025 0.004 -0.003 -1.274 -0.473 0.320 0.017
N7 -2.229 0.032 -0.391 0.032 -0.034 -0.007 -1.573 0.717 0.301 0.038
O8 -1.293 -1.592 1.035 -0.007 0.013 -0.004 0.637 -0.575 0.056 0.006
C9 -1.062 0.715 1.605 -0.015 -0.015 0.001 0.126 1.868 -0.410 0.015
C10 -2.270 0.804 2.513 -0.016 0.033 0.018 0.564 -1.707 -0.924 0.041
O11 -3.132 -0.042 2.562 0.012 0.008 0.042 -0.491 -0.148 -0.093 0.005
O12 -2.249 1.827 3.319 -0.001 -0.009 0.009 0.729 1.438 0.255 0.006
C13 0.358 0.699 -1.233 -0.012 -0.026 0.015 0.557 0.810 -0.299 0.016
C14 1.547 0.778 -1.926 -0.010 0.004 0.038 0.308 0.590 -1.642 0.032
H15 4.237 -1.007 -2.518 0.016 0.007 0.047 -0.754 1.638 0.019 0.000
H16 3.743 0.390 -3.372 0.038 0.028 -0.035 -0.168 -0.502 1.012 0.028
H17 3.039 -2.003 -0.706 -0.011 -0.020 -0.012 0.067 0.101 -0.065 0.001
H18 0.927 -2.081 0.556 -0.008 -0.021 -0.012 0.207 0.429 -0.358 0.003
H19 -2.286 -0.577 -1.192 0.009 -0.003 -0.025 0.162 -0.195 -0.002 -0.001
H20 -3.145 -0.017 0.109 -0.013 0.010 -0.015 1.254 -0.015 -0.517 0.004
H21 -2.071 -1.580 1.596 0.006 -0.004 0.007 -0.171 0.214 0.045 0.001
H22 -0.205 0.458 2.213 -0.019 -0.030 -0.016 0.205 0.067 0.285 0.005
H23 -0.882 1.750 1.182 0.000 0.026 -0.010 -0.088 -1.140 0.462 0.017
H24 -3.033 1.793 3.855 0.007 0.025 -0.004 -0.625 -0.101 0.470 0.004
H25 -0.327 1.489 -1.403 0.060 0.009 0.011 -0.816 0.394 0.028 0.023
H26 1.709 1.565 -2.691 -0.017 -0.008 -0.016 -0.221 -0.413 0.715 0.002

Sum of the work: 0.356 eV. Energy above the relaxed shape: 0.359 eV

**O=C(O)CCSSCc1ccccc1**

atom x y z dx dy dz Fx Fy Fz work
O1 1.613 2.538 1.120 0.005 -0.043 -0.006 0.200 -0.311 1.242 -0.003
C2 1.122 2.779 0.068 -0.008 -0.014 0.025 0.489 0.630 -1.913 0.030
O3 1.815 3.484 -0.891 0.031 0.006 0.027 -4.330 -1.337 -1.412 0.090
C4 -0.230 2.365 -0.438 0.002 0.005 -0.017 0.401 -0.891 1.200 0.012
C5 -0.905 1.472 0.592 0.007 -0.003 -0.009 0.032 0.733 -0.367 -0.001
S6 -2.531 0.951 0.108 0.041 0.014 0.019 -0.864 -0.447 -0.655 0.027
S7 -2.301 0.044 -1.733 -0.006 -0.009 -0.016 -0.013 0.191 0.581 0.005
C8 -1.876 -1.673 -1.281 -0.017 -0.003 0.008 0.380 -0.317 -0.887 0.006
C9 -0.630 -1.765 -0.444 0.005 -0.009 -0.009 -1.168 0.033 0.208 0.004
C10 -0.752 -2.060 0.902 -0.007 -0.001 -0.017 0.186 -0.401 0.806 0.007
C11 0.405 -2.067 1.715 0.025 -0.020 -0.025 -1.950 0.027 1.425 0.042
C12 1.606 -1.687 1.204 -0.019 0.047 -0.006 1.111 -0.629 0.168 0.026
C13 1.726 -1.440 -0.153 -0.019 0.004 -0.005 0.488 0.293 0.419 0.005
C14 0.618 -1.456 -0.946 -0.004 0.000 0.017 0.215 0.259 -2.538 0.022
H15 2.609 3.721 -0.549 -0.024 -0.012 -0.013 3.714 1.034 1.744 0.062
H16 -0.815 3.225 -0.634 0.007 -0.030 -0.007 -0.561 0.944 -0.276 0.015
H17 -0.139 1.804 -1.350 -0.018 -0.034 0.022 0.260 -0.078 -0.545 0.007
H18 -0.300 0.630 0.820 0.001 0.021 -0.017 0.561 -0.682 0.226 0.009
H19 -1.103 2.004 1.513 -0.011 -0.015 -0.017 0.078 0.212 0.304 0.005
H20 -1.726 -2.143 -2.280 -0.017 -0.001 -0.018 -0.063 0.214 0.590 0.005
H21 -2.733 -2.155 -0.813 -0.016 -0.022 -0.009 0.084 0.101 0.087 0.002
H22 -1.738 -2.302 1.324 -0.020 -0.018 -0.013 0.578 0.136 -0.200 0.006
H23 0.304 -2.277 2.807 0.024 -0.004 0.014 0.087 0.087 -1.101 0.007
H24 2.482 -1.738 1.838 -0.015 -0.025 -0.009 -0.007 0.271 -0.076 0.003
H25 2.689 -1.212 -0.555 -0.023 -0.006 0.011 0.370 0.118 -0.287 0.006
H26 0.744 -1.244 -2.046 0.031 -0.033 -0.032 -0.282 -0.186 1.264 0.022

Sum of the work: 0.422 eV. Energy above the relaxed shape: 0.411 eV

**N#CC[C@@H](Cc1cccs1)C(=O)O**

atom x y z dx dy dz Fx Fy Fz work
N1 -1.363 -1.247 -3.457 0.000 0.000 0.000 -0.006 0.001 0.018 0.000
C2 -1.541 -1.050 -2.332 0.000 0.000 0.000 0.008 0.001 -0.021 0.000
C3 -1.714 -0.819 -0.899 0.000 0.000 0.000 -0.024 -0.031 0.008 0.000
C4 -0.574 -1.453 -0.101 0.000 0.000 0.000 0.013 0.001 0.002 0.000
C5 0.817 -0.919 -0.494 0.000 0.000 0.000 0.013 -0.022 -0.070 0.000
C6 0.983 0.552 -0.264 0.000 0.000 0.000 -0.105 -0.457 -0.281 0.000
C7 1.321 1.190 0.900 0.000 0.000 0.000 -0.235 -2.184 -0.515 0.000
C8 1.320 2.537 0.693 -0.025 -0.068 -0.080 1.771 4.219 5.856 0.400
C9 1.024 3.019 -0.488 0.000 0.000 0.000 -0.738 0.232 -2.780 0.000
S10 0.698 1.693 -1.520 0.000 0.000 0.000 -0.145 -0.342 -0.495 0.000
C11 -0.849 -1.257 1.371 0.000 0.000 0.000 -0.038 0.007 0.013 0.000
O12 -1.812 -0.705 1.834 0.000 0.000 0.000 0.021 -0.002 -0.007 0.000
O13 0.118 -1.800 2.137 0.000 0.000 0.000 0.023 0.001 -0.021 0.000
H14 -1.748 0.254 -0.716 0.000 0.000 0.000 -0.004 0.010 -0.001 0.000
H15 -2.671 -1.231 -0.582 0.000 0.000 0.000 0.017 0.009 -0.010 0.000
H16 -0.567 -2.532 -0.275 0.000 0.000 0.000 -0.002 0.010 0.001 0.000
H17 1.567 -1.457 0.084 0.000 0.000 0.000 -0.008 0.007 0.001 0.000
H18 0.985 -1.159 -1.544 0.000 0.000 0.000 -0.011 -0.010 0.007 0.000
H19 1.555 0.658 1.810 0.000 0.000 0.000 0.011 0.184 0.014 0.000
H20 1.595 3.281 1.575 0.000 0.000 0.000 -0.599 -1.615 -1.914 0.000
H21 0.973 4.025 -0.866 0.000 0.000 0.000 0.046 -0.022 0.174 0.000
H22 -0.146 -1.652 3.053 0.000 0.000 0.000 -0.010 0.001 0.021 0.000

Sum of the work: 0.400 eV. Energy above the relaxed shape: 0.413 eV

**CN(C)C=C=Cc1ccccc1**

atom x y z dx dy dz Fx Fy Fz work
C1 2.228 -1.666 -0.034 -0.071 -0.119 0.119 9.161 8.395 -11.893 1.532
N2 1.392 -2.021 0.738 0.009 0.254 0.039 -9.417 -12.020 10.871 1.357
C3 1.955 -3.261 1.495 -0.079 0.025 -0.016 1.581 1.729 2.981 0.065
C4 0.416 -1.387 1.521 -0.064 0.088 0.116 1.436 -8.653 0.465 0.400
C5 0.185 -0.221 1.284 -0.128 -0.043 0.033 -1.598 6.622 -0.133 0.042
C6 0.068 1.031 1.050 0.040 -0.049 0.059 -0.918 3.782 -1.079 0.143
C7 -0.873 1.541 -0.159 0.025 0.014 -0.096 4.210 -7.436 2.614 0.125
C8 -1.329 0.613 -1.067 0.195 -0.008 -0.141 -2.755 1.654 -0.217 0.260
C9 -2.354 1.048 -1.914 0.039 -0.023 -0.005 -0.791 -1.159 -0.995 0.000
C10 -2.652 2.372 -1.999 0.000 -0.061 0.051 -2.435 6.569 -0.945 0.224
C11 -2.136 3.530 -0.982 -0.102 0.190 0.218 2.889 -27.049 2.430 2.452
C12 -1.081 2.782 -0.264 0.081 -0.107 -0.050 -3.139 12.122 1.345 0.809
H13 1.654 -0.943 -0.737 -0.082 -0.042 0.087 1.158 -0.558 -0.015 0.036
H14 2.970 -0.939 0.375 -0.019 -0.020 -0.052 0.709 -0.191 0.070 0.007
H15 2.833 -2.367 -0.735 -0.042 -0.110 0.008 -1.430 0.579 1.430 -0.004
H16 2.704 -2.650 2.161 -0.072 0.208 -0.035 -0.758 -1.606 -0.585 0.129
H17 2.593 -4.046 1.027 0.059 -0.044 0.166 -0.829 1.104 -0.853 0.120
H18 1.334 -3.837 2.239 0.047 -0.020 0.141 -0.183 1.086 -1.052 0.089
H19 -0.146 -2.162 2.140 -0.015 -0.150 0.019 0.659 1.607 -0.703 0.132
H20 0.557 1.837 1.751 0.060 -0.028 0.176 -1.025 -1.475 -1.596 0.151
H21 -1.318 -0.397 -0.936 0.006 0.039 -0.122 0.966 -2.578 0.502 0.078
H22 -3.039 0.334 -2.490 -0.170 -0.026 0.079 1.594 0.923 0.621 0.123
H23 -3.424 2.803 -2.976 -0.094 0.023 -0.158 2.145 -1.518 3.233 0.374
H24 -2.188 4.304 -1.258 0.041 -0.094 0.043 -1.346 19.343 -5.833 1.062
H25 -0.645 3.508 0.493 0.038 -0.090 0.043 0.119 -1.272 -0.662 -0.045

Sum of the work: 9.661 eV. Energy above the relaxed shape: 9.458 eV

**C=CC/C=C/OC(F)(F)F**

atom x y z dx dy dz Fx Fy Fz work
C1 1.000 3.397 -0.077 0.021 0.023 0.000 0.260 -3.053 -0.062 0.032
C2 0.906 2.083 -0.508 0.067 -0.030 -0.028 0.516 2.891 5.264 0.100
C3 1.011 0.874 0.438 -0.023 -0.045 0.029 3.233 0.239 -2.204 0.075
C4 -0.205 0.067 0.518 0.017 -0.043 -0.018 -0.751 1.482 0.961 0.047
C5 -0.311 -1.158 0.120 -0.006 -0.013 0.001 -0.487 -2.361 -0.717 -0.016
O6 -1.536 -1.900 0.295 -0.036 -0.059 0.034 2.783 3.852 0.122 0.162
C7 -1.449 -3.091 -0.226 0.058 -0.004 0.017 -1.421 0.885 -1.806 0.058
F8 -0.525 -3.797 0.285 0.064 0.073 -0.043 1.785 -2.089 1.463 0.051
F9 -2.637 -3.529 -0.041 0.060 0.079 -0.013 -2.298 -2.641 0.568 0.177
F10 -1.250 -3.135 -1.548 0.013 -0.031 0.008 0.432 0.465 -0.751 0.007
H11 0.864 4.237 -0.711 0.039 0.035 0.042 -0.130 0.397 -0.629 0.009
H12 1.277 3.605 0.943 0.020 -0.002 0.001 0.015 0.034 0.196 0.000
H13 0.578 1.936 -1.430 0.025 0.032 0.075 -1.130 -0.938 -4.009 0.179
H14 1.907 0.255 -0.007 0.078 -0.029 -0.016 -1.648 0.730 0.881 0.082
H15 1.378 1.223 1.398 0.022 -0.036 0.003 -0.241 -0.008 0.243 0.002
H16 -1.051 0.553 0.973 0.044 -0.027 0.003 -0.331 0.014 0.127 0.007
H17 0.509 -1.690 -0.384 0.000 0.005 -0.055 -0.587 0.103 0.355 0.010

Sum of the work: 0.981 eV. Energy above the relaxed shape: 0.965 eV